# Calculated reaction enthalpies from bond strengths (isolated molecules, 298.15 K, bond dissociation enthalpies in kJ/mol, from a machine-learned potential, ±2 kJ/mol)

C=Cc1ccnc(-c2ccccc2)n1 + [H][H] (hydrogen) -> c1ccc(-c2ncccn2)cc1 + C=C (ethylene): ΔH -2.5 kJ/mol
  broken: C-C in C=Cc1ccnc(-c2ccccc2)n1 467.7, H-H in [H][H] (hydrogen) 435.4
  formed: C-H in c1ccc(-c2ncccn2)cc1 443.5, C-H in C=C (ethylene) 462.1

CCCNS(=O)(=O)CF + CCl (chloromethane) -> CCCNS(C)(=O)=O + FCCl: ΔH -22.7 kJ/mol
  broken: S-C in CCCNS(=O)(=O)CF 294.4, C-Cl in CCl (chloromethane) 349.7
  formed: S-C in CCCNS(C)(=O)=O 311.7, C-Cl in FCCl 355.1

CC(=O)ON1CC(C2CC2)CC1=O + ClCl (chlorine) -> O=C(CCl)ON1CC(C2CC2)CC1=O + Cl (hydrogen chloride): ΔH -86.5 kJ/mol
  broken: C-H in CC(=O)ON1CC(C2CC2)CC1=O 414.2, Cl-Cl in ClCl (chlorine) 242.0
  formed: C-Cl in O=C(CCl)ON1CC(C2CC2)CC1=O 311.6, H-Cl in Cl (hydrogen chloride) 431.1